Geometry (computed, gas phase, Å, at the energy minimum)

O=S(=O)(Nc1ncns1)[C@H]1C[C@@H]2CCCN[C@@H]2S1, C9H14N4O2S3

Rotational constants (GHz): 0.799, 0.178, 0.166

32
O=S(=O)(Nc1ncns1)[C@H]1C[C@@H]2CCCN[C@@H]2S1 C9H14N4O2S3
C -0.489 -1.925 5.477
O 1.566 -2.295 -0.048
H 0.324 0.476 1.688
H -1.816 1.787 -0.839
N 0.471 -1.084 5.762
O 2.559 -0.958 1.806
C -1.147 -0.032 -1.449
C -0.238 2.219 -3.049
C 0.359 0.150 -1.691
S 1.427 -1.475 1.106
H 1.693 1.228 -2.995
H 2.018 0.739 -0.397
C 0.358 -0.077 0.750
S 1.405 -0.905 4.408
N -1.969 1.156 -1.617
H 0.430 0.341 -3.822
H -2.004 1.169 -3.691
N 0.586 -2.373 2.199
C 0.633 0.971 -2.953
C -1.703 1.840 -2.881
H 0.035 2.942 -2.276
N -0.585 -2.460 4.224
C 0.927 0.748 -0.407
S -1.305 -0.608 0.271
H 0.794 -0.842 -1.812
H -2.350 2.715 -2.932
H -1.215 -2.195 6.229
H 0.604 1.781 -0.277
H -1.542 -0.810 -2.105
H -0.151 -2.949 1.815
C 0.402 -1.984 3.514
H -0.080 2.709 -4.011

O=S(=O)(Nc1ncns1)c1ccccc1, C8H7N3O2S2

Rotational constants (GHz): 0.809, 0.385, 0.325

22
O=S(=O)(Nc1ncns1)c1ccccc1 C8H7N3O2S2
C 0.889 0.445 -1.276
H 0.022 -4.112 2.573
C -1.616 1.201 -2.255
H 1.859 0.178 -0.885
C 0.433 -3.137 2.359
O -0.323 2.658 1.597
H -1.927 2.098 -0.319
S 1.998 -1.401 1.811
N -0.194 0.273 2.082
C -1.261 1.533 -0.955
C -0.729 0.492 -3.061
N 1.701 -3.008 2.069
C 0.348 -0.998 2.092
H -1.189 0.309 2.259
H -1.011 0.236 -4.072
S 0.416 1.518 1.184
H -2.580 1.499 -2.640
O 1.831 1.415 1.314
N -0.383 -2.042 2.382
C 0.519 0.119 -2.575
C -0.011 1.145 -0.478
H 1.208 -0.422 -3.208